Computed bond lengths and angles of CC(=O)[C@H](NO)OC(=O)[C@]12CSC[C@H]1[C@H]([N+](=O)[O-])C[C@H](C(C)C)C2 (isolated molecules, atoms numbered as in the SMILES, hydrogens last)

bond	length (Å)
C1-C2	1.495
C2=O3	1.207
C2-C4	1.537
C4-N5	1.424
N5-O6	1.429
C4-O7	1.435
O7-C8	1.340
C8=O9	1.207
C8-C10	1.522
C10-C11	1.530
C11-S12	1.821
S12-C13	1.828
C13-C14	1.525
C14-C15	1.521
C15-N16	1.505
N16=O17	1.222
N16-O18	1.222
C15-C19	1.520
C19-C20	1.528
C20-C21	1.538
C21-C22	1.527
C21-C23	1.526
C20-C24	1.529
C14-C10	1.535
C24-C10	1.542

angle	value (degrees)
C1-C2-O3	124.6
C1-C2-C4	116.0
O3-C2-C4	119.3
C2-C4-N5	106.3
C2-C4-O7	110.1
N5-C4-O7	109.9
C4-N5-O6	108.6
C4-O7-C8	113.8
O7-C8-O9	122.6
O7-C8-C10	113.1
O9-C8-C10	124.2
C8-C10-C11	108.2
C8-C10-C14	111.8
C8-C10-C24	104.7